## Enthalpies of homolysis, computed (isolated molecules, 298.15 K, machine-learned potential, ±0.6 kcal/mol)

### CC(=O)c1ccc(C=O)nn1

| bond | radicals formed | enthalpy of homolysis (kcal/mol) |
| --- | --- | --- |
| C-C | [CH3] + O=[C]c1ccc(C=O)nn1 | 90.2 |
| C-H | CC(=O)c1ccc([C]=O)nn1 + [H] | 94.2 |
| C-C | CC(=O)c1cc[c]nn1 + [CH]=O | 94.5 |
| C-C | C[C]=O + O=Cc1cc[c]nn1 | 95.1 |
| C-H | [CH2]C(=O)c1ccc(C=O)nn1 + [H] | 95.4 |
| C-H | CC(=O)c1c[c]c(C=O)nn1 + [H] | 113.9 |
| C-H | CC(=O)c1[c]cc(C=O)nn1 + [H] | 114.2 |

### O=C(O)C1CC(C(F)(F)F)CCC1=O

| bond | radicals formed | enthalpy of homolysis (kcal/mol) |
| --- | --- | --- |
| C-C | O=[C]O + O=C1[CH]CC(C(F)(F)F)CC1 | 81.5 |
| C-H | O=C(O)[C]1CC(C(F)(F)F)CCC1=O + [H] | 86.1 |
| C-H | O=C(O)C1CC(C(F)(F)F)C[CH]C1=O + [H] | 90.5 |
| C-C | O=C(O)C1C[CH]CCC1=O + F[C](F)F | 99.1 |
| C-H | O=C(O)C1[CH]C(C(F)(F)F)CCC1=O + [H] | 99.7 |
| C-H | O=C(O)C1C[C](C(F)(F)F)CCC1=O + [H] | 99.9 |
| C-H | O=C(O)C1CC(C(F)(F)F)[CH]CC1=O + [H] | 99.9 |
| C-O | O=[C]C1CC(C(F)(F)F)CCC1=O + [OH] | 108.9 |
| O-H | [O]C(=O)C1CC(C(F)(F)F)CCC1=O + [H] | 110.7 |
| C-F | O=C(O)C1CC([C](F)F)CCC1=O + [F] | 127.8 |

### Brc1cccnc1-c1ccccc1

| bond | radicals formed | enthalpy of homolysis (kcal/mol) |
| --- | --- | --- |
| C-Br | [Br] + [c]1cccnc1-c1ccccc1 | 77.5 |
| C-H | Brc1cc[c]nc1-c1ccccc1 + [H] | 107.5 |
| C-H | Brc1cccnc1-c1[c]cccc1 + [H] | 110.9 |
| C-C | Brc1[c]nccc1 + [c]1ccccc1 | 112.5 |
| C-H | Brc1cccnc1-c1c[c]ccc1 + [H] | 112.8 |
| C-H | Brc1cccnc1-c1cc[c]cc1 + [H] | 112.8 |
| C-H | Brc1[c]ccnc1-c1ccccc1 + [H] | 113.1 |
| C-H | Brc1c[c]cnc1-c1ccccc1 + [H] | 113.4 |

### C=CCS(=O)(=O)NCS(C)(=O)=O

| bond | radicals formed | enthalpy of homolysis (kcal/mol) |
| --- | --- | --- |
| C-S | [CH2]C=C + CS(=O)(=O)CN[S](=O)=O | 62.8 |
| C-S | [CH2]NS(=O)(=O)CC=C + C[S](=O)=O | 66.9 |
| C-S | C=CCS(=O)(=O)NC[S](=O)=O + [CH3] | 71.9 |
| N-S | C=CC[S](=O)=O + CS(=O)(=O)C[NH] | 75.8 |
| C-H | C=C[CH]S(=O)(=O)NCS(C)(=O)=O + [H] | 89.2 |
| C-N | C=CCS([NH])(=O)=O + [CH2]S(C)(=O)=O | 92.1 |
| C-H | C=CCS(=O)(=O)N[CH]S(C)(=O)=O + [H] | 93.5 |
| C-C | [CH]=C + [CH2]S(=O)(=O)NCS(C)(=O)=O | 103.9 |
| N-H | C=CCS(=O)(=O)[N]CS(C)(=O)=O + [H] | 104.2 |
| C-H | [CH2]S(=O)(=O)CNS(=O)(=O)CC=C + [H] | 104.7 |
| C-H | C=[C]CS(=O)(=O)NCS(C)(=O)=O + [H] | 110.5 |
| C-H | [CH]=CCS(=O)(=O)NCS(C)(=O)=O + [H] | 111.8 |

### Cc1ccc(COP(=O)(O)OP(=O)(O)O)cc1

| bond | radicals formed | enthalpy of homolysis (kcal/mol) |
| --- | --- | --- |
| C-O | [CH2]c1ccc(C)cc1 + [O]P(=O)(O)OP(=O)(O)O | 86.8 |
| C-H | Cc1ccc([CH]OP(=O)(O)OP(=O)(O)O)cc1 + [H] | 88.8 |
| C-H | [CH2]c1ccc(COP(=O)(O)OP(=O)(O)O)cc1 + [H] | 90.1 |
| C-C | [CH3] + O=P(O)(O)OP(=O)(O)OCc1cc[c]cc1 | 104.4 |
| C-C | Cc1cc[c]cc1 + [CH2]OP(=O)(O)OP(=O)(O)O | 108.5 |
| C-H | Cc1c[c]c(COP(=O)(O)OP(=O)(O)O)cc1 + [H] | 113.1 |
| C-H | Cc1[c]cc(COP(=O)(O)OP(=O)(O)O)cc1 + [H] | 113.2 |
| O-P | Cc1ccc(C[O])cc1 + O=[P](O)OP(=O)(O)O | 119.1 |
| O-H | Cc1ccc(COP(=O)(O)OP([O])(=O)O)cc1 + [H] | 120.3 |
| O-H | Cc1ccc(COP([O])(=O)OP(=O)(O)O)cc1 + [H] | 122.0 |
| O-P | Cc1ccc(CO[P](=O)O)cc1 + [O]P(=O)(O)O | 125.0 |
| O-P | Cc1ccc(COP([O])(=O)O)cc1 + O=[P](O)O | 125.0 |
| O-P | Cc1ccc(CO[P](=O)OP(=O)(O)O)cc1 + [OH] | 127.3 |
| O-P | Cc1ccc(COP(=O)(O)O[P](=O)O)cc1 + [OH] | 128.3 |

### CC(C)C(C)(C)CS

| bond | radicals formed | enthalpy of homolysis (kcal/mol) |
| --- | --- | --- |
| C-S | [CH2]C(C)(C)C(C)C + [SH] | 75.0 |
| C-C | C[C](C)C(C)C + [CH2]S | 79.7 |
| C-C | C[CH]C + C[C](C)CS | 80.7 |
| C-C | C[C](CS)C(C)C + [CH3] | 84.1 |
| C-C | [CH3] + C[CH]C(C)(C)CS | 86.2 |
| S-H | CC(C)C(C)(C)C[S] + [H] | 86.5 |
| C-H | CC(C)C(C)(C)[CH]S + [H] | 94.4 |
| C-H | C[C](C)C(C)(C)CS + [H] | 96.0 |
| C-H | [CH2]C(C)C(C)(C)CS + [H] | 101.0 |
| C-H | [CH2]C(C)(CS)C(C)C + [H] | 101.8 |

### CN(C)c1ncccc1C(=O)O

| bond | radicals formed | enthalpy of homolysis (kcal/mol) |
| --- | --- | --- |
| C-N | [CH3] + C[N]c1ncccc1C(=O)O | 69.5 |
| C-N | C[N]C + O=C(O)c1[c]nccc1 | 95.1 |
| C-H | [CH2]N(C)c1ncccc1C(=O)O + [H] | 96.6 |
| C-C | CN(C)c1[c]cccn1 + O=[C]O | 102.7 |
| O-H | CN(C)c1ncccc1C([O])=O + [H] | 106.0 |
| C-H | CN(C)c1n[c]ccc1C(=O)O + [H] | 107.8 |
| C-O | CN(C)c1ncccc1[C]=O + [OH] | 109.0 |
| C-H | CN(C)c1nc[c]cc1C(=O)O + [H] | 114.2 |
| C-H | CN(C)c1ncc[c]c1C(=O)O + [H] | 114.4 |

### O=S(=O)(NCCO)c1cccc(Br)c1

| bond | radicals formed | enthalpy of homolysis (kcal/mol) |
| --- | --- | --- |
| N-S | O=[S](=O)c1cccc(Br)c1 + [NH]CCO | 74.7 |
| C-Br | O=S(=O)(NCCO)c1c[c]ccc1 + [Br] | 81.7 |
| C-C | [CH2]NS(=O)(=O)c1cccc(Br)c1 + [CH2]O | 83.9 |
| C-S | O=[S](=O)NCCO + Brc1c[c]ccc1 | 84.3 |
| C-N | [NH]S(=O)(=O)c1cccc(Br)c1 + [CH2]CO | 91.8 |
| C-H | O=S(=O)(NC[CH]O)c1cccc(Br)c1 + [H] | 93.4 |
| C-H | O=S(=O)(N[CH]CO)c1cccc(Br)c1 + [H] | 95.4 |
| C-O | [CH2]CNS(=O)(=O)c1cccc(Br)c1 + [OH] | 96.1 |
| N-H | O=S(=O)([N]CCO)c1cccc(Br)c1 + [H] | 101.3 |
| O-H | [O]CCNS(=O)(=O)c1cccc(Br)c1 + [H] | 106.3 |
| C-H | O=S(=O)(NCCO)c1c[c]cc(Br)c1 + [H] | 113.1 |
| C-H | O=S(=O)(NCCO)c1cc[c]c(Br)c1 + [H] | 114.4 |
| C-H | O=S(=O)(NCCO)c1[c]ccc(Br)c1 + [H] | 115.0 |
| C-H | O=S(=O)(NCCO)c1[c]c(Br)ccc1 + [H] | 115.3 |